## Enthalpies of homolysis of O=NOCC1CC1 (computed, gas phase, 298.15 K, ±0.4 kcal/mol)

| bond | radicals formed | enthalpy of homolysis (kcal/mol) |
| --- | --- | --- |
| C-H | O=NOCC1[CH]C1 + hydrogen atom ([H]) | 109.2 |
| C-H | O=NOC[C]1CC1 + hydrogen atom ([H]) | 107.9 |
| C-C | [CH2]ON=O + [CH]1CC1 | 97.4 |
| C-H | O=NO[CH]C1CC1 + hydrogen atom ([H]) | 95.9 |
| C-O | [O]N=O + [CH2]C1CC1 | 57.9 |
| N-O | [N]=O + [O]CC1CC1 | 41.6 |